Calculated conformers (isolated molecules, atoms numbered as in the SMILES, hydrogens last, from a machine-learned potential, ±0.4 kJ/mol)

**COc1ccncc1NC(=O)[C@@H]1CCCCN[C@H]2[C@@H]1OC[C@H]2SC**

{"conformer": "1", "shape": "C1-O2-C3-C4 2°; C7-C8-N9-C10 -2°; C8-N9-C10-O11 0°; N9-C10-C12-C13 89°; C21-C22-S23-C24 -176°; hydrogen bond N9-H···O20 1.90 Å", "relative_energy_kj_per_mol": 0.00}
{"conformer": "2", "shape": "C1-O2-C3-C4 -1°; C7-C8-N9-C10 2°; C8-N9-C10-O11 6°; N9-C10-C12-C13 177°; C21-C22-S23-C24 -172°; hydrogen bond N9-H···O20 1.91 Å", "relative_energy_kj_per_mol": 4.66}
{"conformer": "3", "shape": "C1-O2-C3-C4 2°; C7-C8-N9-C10 0°; C8-N9-C10-O11 0°; N9-C10-C12-C13 81°; C21-C22-S23-C24 -180°; hydrogen bond N9-H···O20 2.00 Å", "relative_energy_kj_per_mol": 14.99}
{"conformer": "4", "shape": "C1-O2-C3-C4 0°; C7-C8-N9-C10 -1°; C8-N9-C10-O11 5°; N9-C10-C12-C13 -168°; C21-C22-S23-C24 -176°", "relative_energy_kj_per_mol": 15.56}
{"conformer": "5", "shape": "C1-O2-C3-C4 0°; C7-C8-N9-C10 3°; C8-N9-C10-O11 -2°; N9-C10-C12-C13 82°; C21-C22-S23-C24 -178°; hydrogen bond N9-H···O20 2.11 Å", "relative_energy_kj_per_mol": 15.94}

**CCOc1ccc(SC)nc1F**

{"conformer": "1", "shape": "C1-C2-O3-C4 -180°; C2-O3-C4-C5 0°; C6-C7-S8-C9 -179°", "relative_energy_kj_per_mol": 0.00}
{"conformer": "2", "shape": "C1-C2-O3-C4 -157°; C2-O3-C4-C5 142°; C6-C7-S8-C9 -178°", "relative_energy_kj_per_mol": 4.96}
{"conformer": "3", "shape": "C1-C2-O3-C4 77°; C2-O3-C4-C5 5°; C6-C7-S8-C9 179°", "relative_energy_kj_per_mol": 4.98}
{"conformer": "4", "shape": "C1-C2-O3-C4 -54°; C2-O3-C4-C5 138°; C6-C7-S8-C9 178°", "relative_energy_kj_per_mol": 6.10}

**N#CCc1cccnc1-c1ccc(N)cc1**

{"conformer": "1", "shape": "C2-C3-C4-C5 82°; N8-C9-C10-C11 43°; C12-C13-N14-H24 -157°", "relative_energy_kj_per_mol": 0.00}
{"conformer": "2", "shape": "C2-C3-C4-C5 83°; N8-C9-C10-C11 42°; C12-C13-N14-H24 26°", "relative_energy_kj_per_mol": 0.62}
{"conformer": "3", "shape": "C2-C3-C4-C5 -24°; N8-C9-C10-C11 -134°; C12-C13-N14-H24 158°", "relative_energy_kj_per_mol": 0.93}
{"conformer": "4", "shape": "C2-C3-C4-C5 22°; N8-C9-C10-C11 135°; C12-C13-N14-H24 158°", "relative_energy_kj_per_mol": 1.30}

**N#CCCC(=S)OCc1ccc(C#N)cc1**

{"conformer": "1", "shape": "C2-C3-C4-C5 -57°; C3-C4-C5-S6 -79°; C4-C5-O7-C8 -173°; C5-O7-C8-C9 172°; O7-C8-C9-C10 124°", "relative_energy_kj_per_mol": 0.00}
{"conformer": "2", "shape": "C2-C3-C4-C5 -65°; C3-C4-C5-S6 -68°; C4-C5-O7-C8 -178°; C5-O7-C8-C9 77°; O7-C8-C9-C10 39°", "relative_energy_kj_per_mol": 0.36}
{"conformer": "3", "shape": "C2-C3-C4-C5 54°; C3-C4-C5-S6 -152°; C4-C5-O7-C8 -176°; C5-O7-C8-C9 168°; O7-C8-C9-C10 -61°", "relative_energy_kj_per_mol": 3.26}

**C=C[C@@H](S/C=C/c1ccc([N+](=O)[O-])cc1)[S@](C)=O**

{"conformer": "1", "shape": "C1-C2-C3-S4 145°; C2-C3-S4-C5 -163°; C3-S4-C5-C6 150°; C5-C6-C7-C8 167°; C9-C10-N11-O12 179°", "relative_energy_kj_per_mol": 0.00}
{"conformer": "2", "shape": "C1-C2-C3-S4 146°; C2-C3-S4-C5 -165°; C3-S4-C5-C6 155°; C5-C6-C7-C8 -13°; C9-C10-N11-O12 0°", "relative_energy_kj_per_mol": 0.04}
{"conformer": "3", "shape": "C1-C2-C3-S4 2°; C2-C3-S4-C5 -161°; C3-S4-C5-C6 155°; C5-C6-C7-C8 -8°; C9-C10-N11-O12 1°", "relative_energy_kj_per_mol": 1.05}
{"conformer": "4", "shape": "C1-C2-C3-S4 117°; C2-C3-S4-C5 54°; C3-S4-C5-C6 -150°; C5-C6-C7-C8 5°; C9-C10-N11-O12 -1°", "relative_energy_kj_per_mol": 1.23}
{"conformer": "5", "shape": "C1-C2-C3-S4 11°; C2-C3-S4-C5 64°; C3-S4-C5-C6 158°; C5-C6-C7-C8 167°; C9-C10-N11-O12 179°", "relative_energy_kj_per_mol": 4.81}

**C=C[C@@H](S/C=C\c1ccc([N+](=O)[O-])cc1)[S@@](C)=O**

{"conformer": "1", "shape": "C1-C2-C3-S4 6°; C2-C3-S4-C5 -166°; C3-S4-C5-C6 -162°; C5-C6-C7-C8 -30°; C9-C10-N11-O12 1°", "relative_energy_kj_per_mol": 0.00}
{"conformer": "2", "shape": "C1-C2-C3-S4 6°; C2-C3-S4-C5 -163°; C3-S4-C5-C6 170°; C5-C6-C7-C8 24°; C9-C10-N11-O12 -180°", "relative_energy_kj_per_mol": 0.61}
{"conformer": "3", "shape": "C1-C2-C3-S4 154°; C2-C3-S4-C5 -167°; C3-S4-C5-C6 172°; C5-C6-C7-C8 20°; C9-C10-N11-O12 -1°", "relative_energy_kj_per_mol": 1.49}
{"conformer": "4", "shape": "C1-C2-C3-S4 118°; C2-C3-S4-C5 54°; C3-S4-C5-C6 -155°; C5-C6-C7-C8 -30°; C9-C10-N11-O12 -179°", "relative_energy_kj_per_mol": 3.17}
{"conformer": "5", "shape": "C1-C2-C3-S4 119°; C2-C3-S4-C5 63°; C3-S4-C5-C6 -179°; C5-C6-C7-C8 -163°; C9-C10-N11-O12 179°", "relative_energy_kj_per_mol": 4.38}